## Conformers, calculated (isolated molecules, atoms numbered as in the SMILES, hydrogens last, ±0.004 eV)

### COc1cc(C(=O)N(c2ccccn2)[Si](C)(C)C)n[nH]1

conformer	shape	relative energy (eV)
1	C1-O2-C3-C4 -1°; C4-C5-C6-O7 -18°; C5-C6-N8-C9 -17°; C6-N8-C9-C10 116°; C6-N8-Si15-C16 178°	0.000
2	C1-O2-C3-C4 1°; C4-C5-C6-O7 -15°; C5-C6-N8-C9 -7°; C6-N8-C9-C10 -73°; C6-N8-Si15-C16 179°	0.006
3	C1-O2-C3-C4 0°; C4-C5-C6-O7 32°; C5-C6-N8-C9 -162°; C6-N8-C9-C10 -46°; C6-N8-Si15-C16 -100°	0.043
4	C1-O2-C3-C4 0°; C4-C5-C6-O7 132°; C5-C6-N8-C9 -15°; C6-N8-C9-C10 -60°; C6-N8-Si15-C16 -61°	0.065

### COc1cc(C(=O)N[C@H]2CN[C@H]3COCC[C@H]3C2)ccn1

conformer	shape	relative energy (eV)
1	C1-O2-C3-C4 180°; C4-C5-C6-O7 -13°; C5-C6-N8-C9 176°; C6-N8-C9-C10 162°; N8 on C9 axial; C13 on C12 equatorial; C16 on C17 axial; N11 on C12 axial; C18 on C17 equatorial	0.000
2	C1-O2-C3-C4 180°; C4-C5-C6-O7 -20°; C5-C6-N8-C9 178°; C6-N8-C9-C10 159°; N8 on C9 axial; C13 on C12 equatorial; C16 on C17 axial; N11 on C12 axial; C18 on C17 equatorial	0.002
3	C1-O2-C3-C4 180°; C4-C5-C6-O7 -45°; C5-C6-N8-C9 -30°; C6-N8-C9-C10 -179°; N8 on C9 axial; C13 on C12 equatorial; C16 on C17 axial; N11 on C12 axial; C18 on C17 equatorial	0.210
4	C1-O2-C3-C4 179°; C4-C5-C6-O7 -47°; C5-C6-N8-C9 -31°; C6-N8-C9-C10 179°; N8 on C9 axial; C13 on C12 equatorial; C16 on C17 axial; N11 on C12 axial; C18 on C17 equatorial	0.211
5	C1-O2-C3-C4 -180°; C4-C5-C6-O7 18°; C5-C6-N8-C9 179°; C6-N8-C9-C10 122°	0.319

### COc1cc(C(=O)N[C@H]2CN[C@H]3COCC[C@@H]3C2)ccn1

conformer	shape	relative energy (eV)
1	C1-O2-C3-C4 -179°; C4-C5-C6-O7 26°; C5-C6-N8-C9 174°; C6-N8-C9-C10 81°; N8 on C9 axial; C13 on C12 equatorial; C16 on C17 equatorial; N11 on C12 equatorial; C18 on C17 equatorial	0.000
2	C1-O2-C3-C4 179°; C4-C5-C6-O7 -24°; C5-C6-N8-C9 -177°; C6-N8-C9-C10 162°; N8 on C9 axial; C13 on C12 equatorial; C16 on C17 equatorial; N11 on C12 equatorial; C18 on C17 equatorial	0.032
3	C1-O2-C3-C4 179°; C4-C5-C6-O7 -27°; C5-C6-N8-C9 -177°; C6-N8-C9-C10 -37°; N8 on C9 axial; C13 on C12 equatorial; C16 on C17 equatorial; N11 on C12 equatorial; C18 on C17 equatorial; hydrogen bond N11-H···O7 2.01 Å	0.105
4	C1-O2-C3-C4 -179°; C4-C5-C6-O7 156°; C5-C6-N8-C9 -179°; C6-N8-C9-C10 78°	0.198
5	C1-O2-C3-C4 1°; C4-C5-C6-O7 -152°; C5-C6-N8-C9 174°; C6-N8-C9-C10 161°; N8 on C9 axial; C13 on C12 equatorial; C16 on C17 equatorial; N11 on C12 equatorial; C18 on C17 equatorial	0.218

### COc1cc(C(=O)N[C@H]2CN[C@@H]3COCC[C@H]3C2)ccn1

conformer	shape	relative energy (eV)
1	C1-O2-C3-C4 -179°; C4-C5-C6-O7 156°; C5-C6-N8-C9 180°; C6-N8-C9-C10 155°; N8 on C9 equatorial; C13 on C12 equatorial; C16 on C17 equatorial; N11 on C12 equatorial; C18 on C17 equatorial	0.000
2	C1-O2-C3-C4 179°; C4-C5-C6-O7 24°; C5-C6-N8-C9 174°; C6-N8-C9-C10 159°; N8 on C9 equatorial; C13 on C12 equatorial; C16 on C17 equatorial; N11 on C12 equatorial; C18 on C17 equatorial	0.003
3	C1-O2-C3-C4 2°; C4-C5-C6-O7 2°; C5-C6-N8-C9 -177°; C6-N8-C9-C10 80°; N8 on C9 equatorial; C13 on C12 equatorial; C16 on C17 equatorial; N11 on C12 equatorial; C18 on C17 equatorial	0.143
4	C1-O2-C3-C4 179°; C4-C5-C6-O7 -153°; C5-C6-N8-C9 179°; C6-N8-C9-C10 81°	0.213
5	C1-O2-C3-C4 -179°; C4-C5-C6-O7 22°; C5-C6-N8-C9 177°; C6-N8-C9-C10 76°	0.215

### COc1cc(C(=O)N[C@H]2CN[C@@H]3COCC[C@@H]3C2)ccn1

conformer	shape	relative energy (eV)
1	C1-O2-C3-C4 -180°; C4-C5-C6-O7 20°; C5-C6-N8-C9 178°; C6-N8-C9-C10 78°	0.000
2	C1-O2-C3-C4 -179°; C4-C5-C6-O7 24°; C5-C6-N8-C9 176°; C6-N8-C9-C10 84°	0.000
3	C1-O2-C3-C4 180°; C4-C5-C6-O7 -156°; C5-C6-N8-C9 174°; C6-N8-C9-C10 152°	0.004
4	C1-O2-C3-C4 -179°; C4-C5-C6-O7 -25°; C5-C6-N8-C9 -178°; C6-N8-C9-C10 159°	0.049
5	C1-O2-C3-C4 180°; C4-C5-C6-O7 -153°; C5-C6-N8-C9 -180°; C6-N8-C9-C10 -62°	0.085

### COc1cc(C(=O)O)cc(C(=O)N[C@H]2CCC[C@H](N(C)C)CN2)c1

conformer	shape	relative energy (eV)
1	C1-O2-C3-C4 0°; C4-C5-C6-O7 -180°; C5-C6-O8-H29 180°; C9-C10-C11-O12 -173°; C10-C11-N13-C14 -177°	0.000
2	C1-O2-C3-C4 179°; C4-C5-C6-O7 0°; C5-C6-O8-H29 180°; C9-C10-C11-O12 -164°; C10-C11-N13-C14 -176°	0.030
3	C1-O2-C3-C4 180°; C4-C5-C6-O7 0°; C5-C6-O8-H29 -180°; C9-C10-C11-O12 -164°; C10-C11-N13-C14 173°	0.035
4	C1-O2-C3-C4 0°; C4-C5-C6-O7 0°; C5-C6-O8-H29 180°; C9-C10-C11-O12 -161°; C10-C11-N13-C14 173°	0.042
5	C1-O2-C3-C4 -180°; C4-C5-C6-O7 -179°; C5-C6-O8-H29 180°; C9-C10-C11-O12 26°; C10-C11-N13-C14 175°	0.085